Computed geometry (gas phase, Å, at the energy minimum)

CSc1ccc(/N=N/c2cnon2)c(C)c1, C10H10N4OS:

26
CSc1ccc(/N=N/c2cnon2)c(C)c1 C10H10N4OS
C -4.476 -1.529 1.140
S -4.259 -0.133 0.033
C -2.518 0.017 -0.071
C -2.032 1.073 -0.860
C -0.676 1.269 -0.990
C 0.224 0.417 -0.337
N 1.623 0.565 -0.411
N 2.016 1.503 -1.154
C 3.412 1.590 -1.160
C 4.408 0.830 -0.483
N 5.575 1.296 -0.806
O 5.330 2.337 -1.676
N 3.998 2.506 -1.884
C -0.240 -0.644 0.449
C 0.709 -1.575 1.150
C -1.616 -0.829 0.570
H -4.031 -1.331 2.113
H -4.067 -2.441 0.712
H -5.550 -1.644 1.259
H -2.729 1.733 -1.359
H -0.289 2.081 -1.588
H 4.295 0.003 0.193
H 1.333 -2.107 0.434
H 1.375 -1.029 1.815
H 0.154 -2.306 1.735
H -1.971 -1.649 1.178

Rotational constants (GHz): 1.774, 0.174, 0.159

CSc1ccc(NC(=O)c2nnno2)c(C(N)N)c1, C10H12N6O2S:

31
CSc1ccc(NC(=O)c2nnno2)c(C(N)N)c1 C10H12N6O2S
C -4.349 2.763 1.048
S -4.187 1.051 0.532
C -2.446 0.855 0.399
C -1.514 1.855 0.648
C -0.153 1.592 0.524
C 0.288 0.332 0.140
N 1.658 0.037 -0.015
C 2.689 0.687 0.561
O 2.657 1.636 1.318
C 4.005 0.080 0.163
N 4.200 -0.959 -0.589
N 5.569 -1.086 -0.628
N 6.137 -0.198 0.045
O 5.125 0.621 0.604
C -0.644 -0.694 -0.116
C -0.170 -2.087 -0.498
N -1.285 -3.002 -0.641
N 0.736 -1.968 -1.648
C -1.993 -0.416 0.027
H -5.416 2.934 1.160
H -3.958 3.442 0.294
H -3.859 2.935 2.003
H -1.823 2.846 0.945
H 0.568 2.365 0.736
H 1.855 -0.723 -0.668
H 0.439 -2.469 0.326
H -1.819 -2.789 -1.474
H -0.946 -3.950 -0.733
H 1.109 -2.874 -1.900
H 0.236 -1.604 -2.450
H -2.710 -1.213 -0.115

Rotational constants (GHz): 0.724, 0.162, 0.135

CSc1ccc(Nc2cnno2)cc1C(C)C, C12H15N3OS:

32
CSc1ccc(Nc2cnno2)cc1C(C)C C12H15N3OS
C 1.647 -2.792 -2.318
S 0.489 -3.374 -1.059
C -0.355 -1.857 -0.695
C -1.644 -1.691 -1.210
C -2.377 -0.545 -0.958
C -1.822 0.464 -0.171
N -2.593 1.605 0.090
C -2.129 2.850 0.366
C -0.890 3.434 0.421
N -1.103 4.749 0.738
N -2.310 5.015 0.879
O -3.054 3.758 0.642
C -0.551 0.296 0.364
C 0.201 -0.854 0.113
C 1.565 -0.980 0.753
C 1.443 -1.083 2.273
C 2.483 0.175 0.357
H 1.109 -2.375 -3.165
H 2.217 -3.660 -2.643
H 2.329 -2.050 -1.907
H -2.064 -2.474 -1.825
H -3.367 -0.424 -1.378
H -3.581 1.544 -0.083
H 0.089 3.042 0.238
H -0.148 1.051 1.022
H 2.007 -1.910 0.396
H 2.428 -1.205 2.723
H 0.991 -0.183 2.692
H 0.827 -1.935 2.557
H 2.121 1.124 0.755
H 2.558 0.272 -0.726
H 3.484 0.013 0.757

Rotational constants (GHz): 0.834, 0.220, 0.191

CSc1ccc(P(C)C)c([Si](C)(C)C)c1/N=C/c1cnncn1, C16H23N4PSSi:

46
CSc1ccc(P(C)C)c([Si](C)(C)C)c1/N=C/c1cnncn1 C16H23N4PSSi
C -1.221 3.124 -3.831
S -0.077 1.862 -3.258
C -0.721 1.487 -1.667
C -1.783 2.153 -1.069
C -2.171 1.805 0.217
C -1.556 0.771 0.919
P -2.048 0.450 2.664
C -2.083 2.165 3.325
C -3.854 0.167 2.475
C -0.504 0.032 0.317
Si 0.077 -1.619 1.093
C 1.004 -2.704 -0.125
C -1.442 -2.627 1.533
C 1.183 -1.347 2.572
C -0.075 0.461 -0.951
N 1.031 -0.105 -1.622
C 2.172 0.007 -1.073
C 3.366 -0.548 -1.727
C 3.314 -1.171 -2.982
N 4.398 -1.666 -3.557
N 5.564 -1.562 -2.908
C 5.567 -0.964 -1.724
N 4.517 -0.439 -1.080
H -0.893 3.371 -4.838
H -2.240 2.747 -3.872
H -1.171 4.019 -3.214
H -2.298 2.950 -1.584
H -2.981 2.360 0.673
H -2.430 2.122 4.357
H -1.074 2.574 3.322
H -2.738 2.832 2.764
H -4.308 0.121 3.465
H -4.022 -0.787 1.977
H -4.340 0.957 1.901
H 0.934 -3.731 0.241
H 2.063 -2.461 -0.200
H 0.579 -2.676 -1.129
H -1.136 -3.661 1.708
H -1.952 -2.273 2.426
H -2.154 -2.632 0.705
H 0.672 -0.797 3.359
H 2.082 -0.795 2.289
H 1.502 -2.310 2.977
H 2.337 0.503 -0.113
H 2.382 -1.263 -3.521
H 6.529 -0.900 -1.234

Rotational constants (GHz): 0.289, 0.139, 0.105

CSc1ccc(P(C)C)c([Si](C)(C)C)c1/N=C\c1cnncn1, C16H23N4PSSi:

46
CSc1ccc(P(C)C)c([Si](C)(C)C)c1/N=C\c1cnncn1 C16H23N4PSSi
C -0.801 -3.759 3.532
S -0.463 -1.994 3.498
C -0.077 -1.735 1.803
C -0.171 -2.710 0.817
C 0.078 -2.372 -0.505
C 0.465 -1.085 -0.875
P 0.666 -0.698 -2.666
C -0.925 -1.351 -3.312
C 1.798 -2.044 -3.197
C 0.618 -0.076 0.110
Si 1.393 1.612 -0.356
C 0.235 2.631 -1.412
C 3.031 1.284 -1.203
C 1.837 2.669 1.126
C 0.284 -0.427 1.431
N 0.313 0.500 2.497
C -0.591 1.387 2.607
C -1.747 1.651 1.711
C -2.435 0.688 0.957
N -3.450 1.015 0.169
N -3.810 2.299 0.089
C -3.156 3.173 0.844
N -2.140 2.918 1.675
H 0.068 -4.333 3.218
H -1.665 -4.014 2.922
H -1.022 -3.990 4.571
H -0.457 -3.722 1.064
H -0.035 -3.140 -1.259
H -1.744 -0.744 -2.927
H -0.918 -1.263 -4.399
H -1.101 -2.393 -3.045
H 1.451 -3.035 -2.900
H 1.886 -2.013 -4.283
H 2.786 -1.873 -2.771
H 0.011 2.153 -2.363
H 0.696 3.600 -1.615
H -0.705 2.821 -0.889
H 2.928 0.806 -2.174
H 3.547 2.236 -1.350
H 3.664 0.660 -0.570
H 0.978 3.184 1.557
H 2.528 3.436 0.767
H 2.332 2.111 1.919
H -0.505 2.100 3.423
H -2.183 -0.362 0.991
H -3.491 4.198 0.771

Rotational constants (GHz): 0.225, 0.204, 0.156

CSc1ccc(P(C)C)cc1, C9H13PS:

24
CSc1ccc(P(C)C)cc1 C9H13PS
C -4.335 -1.297 0.864
S -3.040 -2.221 0.035
C -1.678 -1.114 0.094
C -1.718 0.160 0.650
C -0.574 0.957 0.645
C 0.622 0.515 0.087
P 2.055 1.652 0.096
C 3.400 0.523 0.640
C 2.440 1.701 -1.702
C 0.647 -0.771 -0.470
C -0.478 -1.575 -0.466
H -4.058 -1.067 1.891
H -5.205 -1.949 0.869
H -4.578 -0.385 0.325
H -2.626 0.545 1.090
H -0.617 1.946 1.083
H 3.249 0.252 1.683
H 4.349 1.054 0.560
H 3.458 -0.386 0.040
H 3.369 2.253 -1.849
H 1.645 2.226 -2.227
H 2.551 0.704 -2.130
H 1.558 -1.155 -0.911
H -0.437 -2.568 -0.896

Rotational constants (GHz): 2.468, 0.358, 0.340